Computed positions (Å), displacements from the relaxed shape (Å), forces (eV/Å, ±0.009) and work on the way back, half of force times distance (eV), distorted molecules. Atoms in the order of the SMILES, hydrogens last

**OC(O)(CS)c1cccs1**

atom  x (Å)   y (Å)   z (Å)   dx (Å)  dy (Å)  dz (Å)  Fx (eV/Å)  Fy (eV/Å)  Fz (eV/Å)  work (eV)
O1    -1.073  -0.503  -1.773  -0.024  -0.017  -0.008  -0.498     0.179      0.827      -0.001
C2    -0.731  0.178   -0.474  0.064   0.003   0.087   -2.465     1.532      -4.773     0.284
O3    -0.940  1.582   -0.721  0.035   0.015   -0.036  -5.449     -3.472     9.106      0.285
C4    -1.763  -0.180  0.497   0.001   0.084   -0.041  -0.363     -3.922     1.545      0.197
S5    -3.476  -0.150  0.011   0.022   -0.021  -0.027  -0.207     1.603      -0.471     0.013
C6    0.659   -0.113  -0.179  0.038   0.033   -0.009  0.694      -0.244     1.122      -0.004
C7    1.479   0.613   0.664   0.026   0.004   0.054   -0.731     0.709      -0.745     0.028
C8    2.746   0.035   0.892   0.048   0.066   0.036   -3.695     -2.558     -2.540     0.219
C9    2.772   -1.200  0.306   -0.001  0.058   0.044   2.269      -2.605     -0.719     0.092
S10   1.303   -1.639  -0.615  -0.044  0.000   -0.009  1.903      0.884      1.135      0.047
H11   -2.077  -0.508  -1.942  -0.066  -0.021  -0.066  2.158      0.302      1.006      0.108
H12   -0.496  1.820   -1.382  -0.088  -0.039  0.022   5.783      2.806      -8.463     0.402
H13   -1.630  -1.288  0.808   -0.033  0.029   0.052   0.075      1.654      -0.558     -0.008
H14   -1.656  0.352   1.388   -0.079  0.037   -0.051  0.297      1.043      1.360      0.027
H15   -3.471  1.226   -0.134  0.021   0.028   -0.008  -0.307     -1.039     -0.002     0.018
H16   1.196   1.593   1.033   0.021   0.011   0.047   -0.090     -0.156     -0.042     0.003
H17   3.439   0.448   1.464   -0.058  0.046   0.026   3.078      1.532      2.214      0.025
H18   3.713   -1.939  0.291   0.112   0.009   0.022   -2.455     1.750      -0.002     0.130

Sum of the work: 1.864 eV. Energy above the relaxed shape: 1.827 eV

**O=CCOCOCS**

atom  x (Å)   y (Å)   z (Å)   dx (Å)  dy (Å)  dz (Å)  Fx (eV/Å)  Fy (eV/Å)  Fz (eV/Å)  work (eV)
O1    -2.846  2.160   1.842   -0.055  0.076   0.030   3.179      -0.135     -2.221     0.126
C2    -1.820  2.027   1.126   -0.015  0.061   -0.005  -2.913     -1.517     1.676      0.029
C3    -1.537  0.707   0.353   -0.033  -0.008  0.008   0.883      2.451      0.309      0.023
O4    -0.273  0.954   -0.354  0.019   0.034   -0.005  -1.799     -0.757     0.927      0.032
C5    0.020   -0.146  -1.134  -0.034  0.007   0.042   2.362      0.179      -3.219     0.107
O6    0.341   -1.316  -0.459  -0.019  -0.001  -0.005  1.197      0.398      1.549      0.015
C7    1.530   -1.144  0.376   0.002   0.060   0.051   -0.051     -4.318     -2.961     0.205
S8    3.145   -1.128  -0.678  0.075   0.024   -0.051  -1.428     -0.051     1.048      0.081
H9    -1.028  2.763   1.018   0.030   -0.008  -0.016  0.010      0.533      0.102      0.003
H10   -1.488  -0.119  1.025   -0.046  0.014   -0.006  0.385      -0.555     0.629      0.015
H11   -2.372  0.514   -0.293  -0.042  -0.013  0.057   -0.256     0.000      -0.821     0.018
H12   1.003   0.170   -1.791  0.090   -0.010  -0.035  -2.482     -0.583     1.390      0.133
H13   -0.823  -0.459  -1.801  -0.045  -0.030  0.024   0.582      0.535      0.446      0.016
H14   1.512   -0.287  0.899   -0.011  0.002   -0.019  -0.076     3.016      1.701      0.013
H15   1.505   -2.045  1.030   -0.032  0.020   0.045   0.357      0.819      -0.507     0.009
H16   3.033   -2.425  -0.977  0.018   -0.004  0.066   0.051      -0.015     -0.048     0.001

Sum of the work: 0.826 eV. Energy above the relaxed shape: 0.862 eV